# Calculated isomers (gas phase, 298.15 K)

## C13H21N (±0.01 eV)

{"isomer": "C(=C/[C@H]1C[C@@H]2CCNC[C@@H]2C1)/C1CC1", "delta_h_relative_to_the_lowest_isomer_listed_ev": 0.000}
{"isomer": "C(=C/[C@H]1C[C@H]2CCNC[C@@H]2C1)/C1CC1", "delta_h_relative_to_the_lowest_isomer_listed_ev": 0.020}
{"isomer": "C(=C/[C@H]1C[C@@H]2CCNC[C@H]2C1)/C1CC1", "delta_h_relative_to_the_lowest_isomer_listed_ev": 0.022}
{"isomer": "C(=C/[C@@H]1C[C@@H]2CCNC[C@@H]2C1)/C1CC1", "delta_h_relative_to_the_lowest_isomer_listed_ev": 0.024}

## C4H9O5P (±0.009 eV)

{"isomer": "COC/C=C\\OP(=O)(O)O", "delta_h_relative_to_the_lowest_isomer_listed_ev": 0.000}
{"isomer": "COC/C=C/OP(=O)(O)O", "delta_h_relative_to_the_lowest_isomer_listed_ev": 0.183}

## C5H10O4S2 (±0.02 eV)

{"isomer": "CSCOC(=O)CS(C)(=O)=O", "delta_h_relative_to_the_lowest_isomer_listed_ev": 0.000}
{"isomer": "COC(=O)CSCS(C)(=O)=O", "delta_h_relative_to_the_lowest_isomer_listed_ev": 0.002}

## C7H14O2Si (±0.009 eV)

{"isomer": "C[Si](C)(C)CC(=O)/C=C\\O", "delta_h_relative_to_the_lowest_isomer_listed_ev": 0.000}
{"isomer": "C[Si](C)(C)CC(=O)/C=C/O", "delta_h_relative_to_the_lowest_isomer_listed_ev": 0.384}